**Computed electron affinities of radicals (gas phase, 298.15 K, ±3 kJ/mol)**

| radical | anion | electron affinity (kJ/mol) |
| --- | --- | --- |
| C=Cc1cccc([Si](C)(CBr)CC=NO)c1[N]N | C=Cc1cccc([Si](C)(CBr)CC=NO)c1[N-]N | 176.1 |
| C=Cc1ccc2c(c1)C(OCC)=C(OC(C)NN)[N]2 | C=Cc1ccc2[n-]c(OC(C)NN)c(OCC)c2c1 | 211.2 |
| C=Cc1cccc([N]C(=O)c2cn[nH]n2)c1 | C=Cc1cccc([N-]C(=O)c2cn[nH]n2)c1 | 301.3 |
| C=Cc1ccc2nc(B([O])O)cnc2c1 | C=Cc1ccc2nc(B([O-])O)cnc2c1 | 350.9 |
| C=Cc1cccc(NC(=O)C2=N[N]N=C2)c1 | C=Cc1cccc(NC(=O)c2cn[n-]n2)c1 | 406.1 |